# Calculated conformers (isolated molecules, atoms numbered as in the SMILES, hydrogens last, ±0.4 kJ/mol)

## C=CCCC(OC)(OC)OC(F)(F)F

conformer: shape, relative energy (kJ/mol)
- 1: C1-C2-C3-C4 2°; C2-C3-C4-C5 179°; C3-C4-C5-O6 -55°; C4-C5-O6-C7 -57°; C4-C5-O8-C9 -175°, 0.00
- 2: C1-C2-C3-C4 -110°; C2-C3-C4-C5 -70°; C3-C4-C5-O6 -59°; C4-C5-O6-C7 176°; C4-C5-O8-C9 59°, 3.52
- 3: C1-C2-C3-C4 -119°; C2-C3-C4-C5 -176°; C3-C4-C5-O6 178°; C4-C5-O6-C7 176°; C4-C5-O8-C9 61°, 4.95
- 4: C1-C2-C3-C4 0°; C2-C3-C4-C5 176°; C3-C4-C5-O6 -53°; C4-C5-O6-C7 -61°; C4-C5-O8-C9 -177°, 4.96
- 5: C1-C2-C3-C4 132°; C2-C3-C4-C5 -65°; C3-C4-C5-O6 72°; C4-C5-O6-C7 -172°; C4-C5-O8-C9 -60°, 6.19

## C=CCCC(OC)(OC)P(C)C

- 1: C1-C2-C3-C4 -118°; C2-C3-C4-C5 -175°; C3-C4-C5-O6 -173°; C4-C5-O6-C7 -56°; C4-C5-O8-C9 -175°, 0.00
- 2: C1-C2-C3-C4 1°; C2-C3-C4-C5 178°; C3-C4-C5-O6 -66°; C4-C5-O6-C7 175°; C4-C5-O8-C9 55°, 0.88
- 3: C1-C2-C3-C4 120°; C2-C3-C4-C5 -177°; C3-C4-C5-O6 171°; C4-C5-O6-C7 -173°; C4-C5-O8-C9 56°, 6.63
- 4: C1-C2-C3-C4 -122°; C2-C3-C4-C5 176°; C3-C4-C5-O6 -93°; C4-C5-O6-C7 56°; C4-C5-O8-C9 173°, 8.46
- 5: C1-C2-C3-C4 1°; C2-C3-C4-C5 -176°; C3-C4-C5-O6 -27°; C4-C5-O6-C7 179°; C4-C5-O8-C9 -56°, 9.26